**Reaction thermochemistry (calculated, gas phase, 298.15 K, machine-learned potential, ±1.8 kJ/mol)**

| reaction | type | ΔH (kJ/mol) | ΔG (kJ/mol) |
| --- | --- | --- | --- |
| OCC1CO1 + O ⇌ OCC(O)CO | opening of the epoxide with water | -96.9 | -51.2 |
| OCC1CO1 ⇌ C=C1CO1 + O | loss of water | 67.1 | 19.6 |
| OCC1CO1 + ClCl ⇌ OC(Cl)C1CO1 + Cl | chlorination of a saturated carbon | -138.4 | -135.8 |
| OCC1CO1 + C ⇌ CC1CO1 + CO | exchange of groups with methane | 25.8 | 16.2 |
| OCCF + ClCl ⇌ OCC(F)Cl + Cl | chlorination of a saturated carbon | -129.3 | -127.0 |
| OCCF + ClCl ⇌ OC(Cl)CF + Cl | chlorination of a saturated carbon | -132.3 | -129.6 |
| OCCF + C ⇌ CCO + CF | exchange of groups with methane | 26.1 | 20.6 |
| OCCF ⇌ C=CF + O | loss of water | 37.2 | -8.4 |